# Reaction energies, calculated (isolated molecules, 298.15 K, ±0.7 kcal/mol)

reaction,heat of reaction (kcal/mol),ΔG (kcal/mol),log10 K
CN(C)C1CCC(S)C1=O + NO ⇌ CN(C)C1CCC(S)C1=NO + O,-10.2,-8.3,6.1
CN(C)C1CCC(S)C1=O + CO ⇌ COC1(O)C(S)CCC1N(C)C,-10.9,2.5,-1.8
CN(C)C1CCC(S)C1=O + ClCl ⇌ CN(C)C1C(=O)C(S)CC1Cl + Cl,-28.8,-28.4,20.8
CN(C)C1CCC(S)C1=O + CN ⇌ CN=C1C(S)CCC1N(C)C + O,-1.5,-0.5,0.3
CN(C)C1CCC(S)C1=O + [H][H] ⇌ CN(C)C1CCC(S)C1O,-17.3,-8.2,6.0
CN(C)C1CCC(S)C1=O + ClCl ⇌ CN(C)C1(Cl)CCC(S)C1=O + Cl,-35.4,-34.8,25.5
CN(C)C1CCC(S)C1=O + O ⇌ CN(C)C1CCC(S)C1(O)O,-9.4,2.6,-1.9
CN(C)C1CCC(S)C1=O + C#N ⇌ CN(C)C1CCC(S)C1(O)C#N,-13.5,-1.7,1.2
O=[N+]([O-])c1ccc(O)cc1 + ClCl ⇌ O=[N+]([O-])c1ccc(O)c(Cl)c1 + Cl,-29.4,-28.7,21.0
O=[N+]([O-])c1ccc(O)cc1 + ClCl ⇌ O=[N+]([O-])c1ccc(O)cc1Cl + Cl,-21.6,-21.1,15.5
O=[N+]([O-])c1ccc(O)cc1 + 3 [H][H] ⇌ Nc1ccc(O)cc1 + 2 O,-106.6,-103.5,75.9
O=[N+]([O-])c1ccc(O)cc1 + O[N+](=O)[O-] ⇌ O=[N+]([O-])c1ccc(O)c([N+](=O)[O-])c1 + O,-30.8,-28.8,21.1
O=[N+]([O-])c1ccc(O)cc1 + O[N+](=O)[O-] ⇌ O=[N+]([O-])c1ccc(O)cc1[N+](=O)[O-] + O,-18.4,-16.8,12.3
NC(=O)c1nnsn1 + O ⇌ N + O=C(O)c1nnsn1,6.1,6.5,-4.8